# Computed conformers of CN[C@@H]1S[C@@H](Oc2cnon2)[C@@H](C)[C@]1(C)OC (isolated molecules, atoms numbered as in the SMILES, hydrogens last, machine-learned potential, ±0.4 kJ/mol)

| conformer | shape | relative energy (kJ/mol) |
| --- | --- | --- |
| 1 | C1-N2-C3-S4 -57°; S4-C5-O6-C7 -140°; C5-O6-C7-C8 175°; C12-C14-O16-C17 179° | 0.0 |
| 2 | C1-N2-C3-S4 58°; S4-C5-O6-C7 -140°; C5-O6-C7-C8 173°; C12-C14-O16-C17 174° | 6.4 |
| 3 | C1-N2-C3-S4 -77°; S4-C5-O6-C7 -70°; C5-O6-C7-C8 4°; C12-C14-O16-C17 174° | 9.4 |